# Bond dissociation enthalpies, computed (gas phase, 298.15 K, ±0.5 kcal/mol)

## O=[N+]([O-])NCCCF

{"bond": "N-N", "radicals_formed": "O=[N+][O-] + [NH]CCCF", "bond_dissociation_enthalpy_kcal_per_mol": 50.2}
{"bond": "C-C", "radicals_formed": "[CH2]N[N+](=O)[O-] + [CH2]CF", "bond_dissociation_enthalpy_kcal_per_mol": 85.3}
{"bond": "C-N", "radicals_formed": "[NH][N+](=O)[O-] + [CH2]CCF", "bond_dissociation_enthalpy_kcal_per_mol": 91.5}
{"bond": "C-H", "radicals_formed": "O=[N+]([O-])N[CH]CCF + hydrogen atom, [H]", "bond_dissociation_enthalpy_kcal_per_mol": 93.0}
{"bond": "C-C", "radicals_formed": "[CH2]CN[N+](=O)[O-] + [CH2]F", "bond_dissociation_enthalpy_kcal_per_mol": 93.1}
{"bond": "C-H", "radicals_formed": "O=[N+]([O-])NCC[CH]F + hydrogen atom, [H]", "bond_dissociation_enthalpy_kcal_per_mol": 99.3}
{"bond": "C-H", "radicals_formed": "O=[N+]([O-])NC[CH]CF + hydrogen atom, [H]", "bond_dissociation_enthalpy_kcal_per_mol": 100.5}
{"bond": "N-H", "radicals_formed": "O=[N+]([O-])[N]CCCF + hydrogen atom, [H]", "bond_dissociation_enthalpy_kcal_per_mol": 100.5}
{"bond": "C-F", "radicals_formed": "[CH2]CCN[N+](=O)[O-] + fluorine atom, [F]", "bond_dissociation_enthalpy_kcal_per_mol": 112.9}

## O=[N+]([O-])NCCCO

{"bond": "N-N", "radicals_formed": "O=[N+][O-] + [NH]CCCO", "bond_dissociation_enthalpy_kcal_per_mol": 50.8}
{"bond": "C-C", "radicals_formed": "[CH2]N[N+](=O)[O-] + [CH2]CO", "bond_dissociation_enthalpy_kcal_per_mol": 86.3}
{"bond": "C-C", "radicals_formed": "[CH2]CN[N+](=O)[O-] + [CH2]O", "bond_dissociation_enthalpy_kcal_per_mol": 89.4}
{"bond": "C-H", "radicals_formed": "O=[N+]([O-])N[CH]CCO + hydrogen atom, [H]", "bond_dissociation_enthalpy_kcal_per_mol": 92.6}
{"bond": "C-N", "radicals_formed": "[NH][N+](=O)[O-] + [CH2]CCO", "bond_dissociation_enthalpy_kcal_per_mol": 93.4}
{"bond": "C-O", "radicals_formed": "[CH2]CCN[N+](=O)[O-] + hydroxyl radical, [OH]", "bond_dissociation_enthalpy_kcal_per_mol": 95.7}
{"bond": "C-H", "radicals_formed": "O=[N+]([O-])NCC[CH]O + hydrogen atom, [H]", "bond_dissociation_enthalpy_kcal_per_mol": 95.8}
{"bond": "C-H", "radicals_formed": "O=[N+]([O-])NC[CH]CO + hydrogen atom, [H]", "bond_dissociation_enthalpy_kcal_per_mol": 100.9}
{"bond": "N-H", "radicals_formed": "O=[N+]([O-])[N]CCCO + hydrogen atom, [H]", "bond_dissociation_enthalpy_kcal_per_mol": 101.5}
{"bond": "O-H", "radicals_formed": "[O]CCCN[N+](=O)[O-] + hydrogen atom, [H]", "bond_dissociation_enthalpy_kcal_per_mol": 106.6}

## O=[N+]([O-])c1ccc(CCCO)cc1

{"bond": "C-N", "radicals_formed": "O=[N+][O-] + OCCCc1cc[c]cc1", "bond_dissociation_enthalpy_kcal_per_mol": 74.6}
{"bond": "C-C", "radicals_formed": "[CH2]c1ccc([N+](=O)[O-])cc1 + [CH2]CO", "bond_dissociation_enthalpy_kcal_per_mol": 78.0}
{"bond": "C-H", "radicals_formed": "O=[N+]([O-])c1ccc([CH]CCO)cc1 + hydrogen atom, [H]", "bond_dissociation_enthalpy_kcal_per_mol": 87.4}
{"bond": "C-C", "radicals_formed": "[CH2]Cc1ccc([N+](=O)[O-])cc1 + [CH2]O", "bond_dissociation_enthalpy_kcal_per_mol": 87.8}
{"bond": "C-O", "radicals_formed": "[CH2]CCc1ccc([N+](=O)[O-])cc1 + hydroxyl radical, [OH]", "bond_dissociation_enthalpy_kcal_per_mol": 95.1}
{"bond": "C-H", "radicals_formed": "O=[N+]([O-])c1ccc(CC[CH]O)cc1 + hydrogen atom, [H]", "bond_dissociation_enthalpy_kcal_per_mol": 95.2}
{"bond": "C-H", "radicals_formed": "O=[N+]([O-])c1ccc(C[CH]CO)cc1 + hydrogen atom, [H]", "bond_dissociation_enthalpy_kcal_per_mol": 100.0}
{"bond": "C-C", "radicals_formed": "O=[N+]([O-])c1cc[c]cc1 + [CH2]CCO", "bond_dissociation_enthalpy_kcal_per_mol": 105.0}
{"bond": "O-H", "radicals_formed": "[O]CCCc1ccc([N+](=O)[O-])cc1 + hydrogen atom, [H]", "bond_dissociation_enthalpy_kcal_per_mol": 105.4}
{"bond": "C-H", "radicals_formed": "O=[N+]([O-])c1c[c]c(CCCO)cc1 + hydrogen atom, [H]", "bond_dissociation_enthalpy_kcal_per_mol": 113.1}
{"bond": "C-H", "radicals_formed": "O=[N+]([O-])c1[c]cc(CCCO)cc1 + hydrogen atom, [H]", "bond_dissociation_enthalpy_kcal_per_mol": 115.2}

## OB(O)CCCOC(F)(F)F

{"bond": "C-C", "radicals_formed": "[CH2]B(O)O + [CH2]COC(F)(F)F", "bond_dissociation_enthalpy_kcal_per_mol": 86.4}
{"bond": "C-C", "radicals_formed": "[CH2]CB(O)O + [CH2]OC(F)(F)F", "bond_dissociation_enthalpy_kcal_per_mol": 90.2}
{"bond": "C-H", "radicals_formed": "OB(O)[CH]CCOC(F)(F)F + hydrogen atom, [H]", "bond_dissociation_enthalpy_kcal_per_mol": 95.1}
{"bond": "C-H", "radicals_formed": "OB(O)C[CH]COC(F)(F)F + hydrogen atom, [H]", "bond_dissociation_enthalpy_kcal_per_mol": 96.9}
{"bond": "C-O", "radicals_formed": "[CH2]CCB(O)O + [O]C(F)(F)F", "bond_dissociation_enthalpy_kcal_per_mol": 99.5}
{"bond": "C-H", "radicals_formed": "OB(O)CC[CH]OC(F)(F)F + hydrogen atom, [H]", "bond_dissociation_enthalpy_kcal_per_mol": 99.5}
{"bond": "C-B", "radicals_formed": "O[B]O + [CH2]CCOC(F)(F)F", "bond_dissociation_enthalpy_kcal_per_mol": 103.7}
{"bond": "C-O", "radicals_formed": "[O]CCCB(O)O + F[C](F)F", "bond_dissociation_enthalpy_kcal_per_mol": 105.6}
{"bond": "O-H", "radicals_formed": "[O]B(O)CCCOC(F)(F)F + hydrogen atom, [H]", "bond_dissociation_enthalpy_kcal_per_mol": 114.2}
{"bond": "C-F", "radicals_formed": "OB(O)CCCO[C](F)F + fluorine atom, [F]", "bond_dissociation_enthalpy_kcal_per_mol": 128.6}
{"bond": "B-O", "radicals_formed": "hydroxyl radical, [OH] + O[B]CCCOC(F)(F)F", "bond_dissociation_enthalpy_kcal_per_mol": 149.5}